Reaction thermochemistry, computed (gas phase, 298.15 K, machine-learned potential, ±0.8 kcal/mol)

| reaction | type | reaction enthalpy (kcal/mol) |
| --- | --- | --- |
| COC1CCN(C(F)(F)F)C(=O)C1 + ClCl (chlorine) ⇌ COC1CCN(C(F)(F)F)C(=O)C1Cl + Cl (hydrogen chloride) | chlorination of a saturated carbon | -25.9 |